Acidities (computed, isolated molecules, 298.15 K, from a machine-learned potential, ±0.5 kcal/mol)

**CC(=O)OCOC=O**

ion formed         atom  deprotonation enthalpy (kcal/mol)
[CH2-]C(=O)OCOC=O  C     358.1

**C#CC=CCCO**

ion formed    atom  deprotonation enthalpy (kcal/mol)
[C-]#CC=CCCO  C     366.0
C#CC=CCC[O-]  O     370.5

**O=C(NCCl)c1cccc(C2CC2)c1**

ion formed                   atom  deprotonation enthalpy (kcal/mol)
O=C([N-]CCl)c1cccc(C2CC2)c1  N     342.4

**O=C(NCCc1ccccc1)OCCO**

ion formed               atom  deprotonation enthalpy (kcal/mol)
O=C([N-]CCc1ccccc1)OCCO  N     348.4
O=C(NCCc1ccccc1)OCC[O-]  O     362.7